Conformers of CC(=O)NCCn1cncn1 (calculated, isolated molecules, atoms numbered as in the SMILES, hydrogens last, ±0.004 eV)

| conformer | shape | ΔE (eV) |
| --- | --- | --- |
| 1 | C1-C2-N4-C5 -174°; C2-N4-C5-C6 67°; N4-C5-C6-N7 53°; C5-C6-N7-C8 -114° | 0.000 |
| 2 | C1-C2-N4-C5 178°; C2-N4-C5-C6 -69°; N4-C5-C6-N7 -54°; C5-C6-N7-C8 115° | 0.001 |
| 3 | C1-C2-N4-C5 174°; C2-N4-C5-C6 -97°; N4-C5-C6-N7 -73°; C5-C6-N7-C8 -132° | 0.041 |
| 4 | C1-C2-N4-C5 -170°; C2-N4-C5-C6 93°; N4-C5-C6-N7 73°; C5-C6-N7-C8 130° | 0.044 |
| 5 | C1-C2-N4-C5 178°; C2-N4-C5-C6 75°; N4-C5-C6-N7 -180°; C5-C6-N7-C8 108° | 0.076 |